Conformers (calculated, isolated molecules, atoms numbered as in the SMILES, hydrogens last, from a machine-learned potential, ±0.1 kcal/mol)

**C[C@@H]1SCC[C@@H]1O[C@H]1CC[C@@H](N(C)[C@@H]2CCS[C@@H]3C[C@H]3C2)CC1**

conformer: shape | relative energy (kcal/mol)
- 1: C5-C6-O7-C8 168°; C6-O7-C8-C9 166°; C10-C11-N12-C13 -61°; C11-N12-C14-C15 -169°; O7 on C8 axial; N12 on C11 equatorial | 0.00
- 2: C5-C6-O7-C8 86°; C6-O7-C8-C9 83°; C10-C11-N12-C13 178°; C11-N12-C14-C15 -73°; O7 on C8 axial; N12 on C11 equatorial | 0.08
- 3: C5-C6-O7-C8 75°; C6-O7-C8-C9 127°; C10-C11-N12-C13 91°; C11-N12-C14-C15 67°; O7 on C8 axial; N12 on C11 equatorial | 0.97
- 4: C5-C6-O7-C8 111°; C6-O7-C8-C9 165°; C10-C11-N12-C13 -53°; C11-N12-C14-C15 83°; O7 on C8 axial; N12 on C11 equatorial | 3.07
- 5: C5-C6-O7-C8 -57°; C6-O7-C8-C9 96°; C10-C11-N12-C13 -164°; C11-N12-C14-C15 -70°; O7 on C8 axial; N12 on C11 equatorial | 4.66

**C[C@@H]1SCC[C@@H]1O[C@H]1CC[C@H](N(C)[C@H]2CCS[C@@H]3C[C@H]3C2)CC1**

- 1: C5-C6-O7-C8 86°; C6-O7-C8-C9 83°; C10-C11-N12-C13 79°; C11-N12-C14-C15 93°; O7 on C8 equatorial; N12 on C11 equatorial | 0.00
- 2: C5-C6-O7-C8 169°; C6-O7-C8-C9 160°; C10-C11-N12-C13 -58°; C11-N12-C14-C15 96°; O7 on C8 equatorial; N12 on C11 equatorial | 0.80
- 3: C5-C6-O7-C8 109°; C6-O7-C8-C9 168°; C10-C11-N12-C13 -41°; C11-N12-C14-C15 162°; O7 on C8 equatorial; N12 on C11 equatorial | 1.46
- 4: C5-C6-O7-C8 139°; C6-O7-C8-C9 -71°; C10-C11-N12-C13 78°; C11-N12-C14-C15 93°; O7 on C8 equatorial; N12 on C11 equatorial | 2.40
- 5: C5-C6-O7-C8 70°; C6-O7-C8-C9 129°; C10-C11-N12-C13 -70°; C11-N12-C14-C15 -160°; O7 on C8 equatorial; N12 on C11 equatorial | 2.69

**C[C@@H]1SCCC[C@@H]1COc1nnc(/N=C\c2ccccn2)[nH]1**

- 1: C6-C7-C8-O9 67°; C7-C8-O9-C10 -180°; C8-O9-C10-N11 -1°; N12-C13-N14-C15 180°; N14-C15-C16-C17 179°; C1 on C2 axial; C8 on C7 equatorial; hydrogen bond N22-H···N21 1.81 Å | 0.00
- 2: C6-C7-C8-O9 65°; C7-C8-O9-C10 79°; C8-O9-C10-N11 3°; N12-C13-N14-C15 20°; N14-C15-C16-C17 -14°; C1 on C2 axial; C8 on C7 equatorial | 0.77
- 3: C6-C7-C8-O9 69°; C7-C8-O9-C10 -176°; C8-O9-C10-N11 2°; N12-C13-N14-C15 8°; N14-C15-C16-C17 -4°; C1 on C2 axial; C8 on C7 equatorial | 0.78
- 4: C6-C7-C8-O9 -49°; C7-C8-O9-C10 180°; C8-O9-C10-N11 2°; N12-C13-N14-C15 25°; N14-C15-C16-C17 -15°; C1 on C2 axial; C8 on C7 equatorial | 1.68
- 5: C6-C7-C8-O9 69°; C7-C8-O9-C10 -178°; C8-O9-C10-N11 2°; N12-C13-N14-C15 -56°; N14-C15-C16-C17 143°; C1 on C2 axial; C8 on C7 equatorial | 2.73

**C[C@@H]1SCCC[C@H]1COc1nnc(/N=C/c2ccccn2)[nH]1**

- 1: C6-C7-C8-O9 -169°; C7-C8-O9-C10 80°; C8-O9-C10-N11 1°; N12-C13-N14-C15 5°; N14-C15-C16-C17 1°; C1 on C2 axial; C8 on C7 axial | 0.00
- 2: C6-C7-C8-O9 69°; C7-C8-O9-C10 -105°; C8-O9-C10-N11 0°; N12-C13-N14-C15 -13°; N14-C15-C16-C17 -3°; C1 on C2 equatorial; C8 on C7 equatorial | 0.23
- 3: C6-C7-C8-O9 67°; C7-C8-O9-C10 180°; C8-O9-C10-N11 -2°; N12-C13-N14-C15 -3°; N14-C15-C16-C17 180°; C1 on C2 equatorial; C8 on C7 equatorial | 2.60
- 4: C6-C7-C8-O9 -59°; C7-C8-O9-C10 -177°; C8-O9-C10-N11 -2°; N12-C13-N14-C15 5°; N14-C15-C16-C17 -178°; C1 on C2 equatorial; C8 on C7 equatorial | 3.22
- 5: C6-C7-C8-O9 70°; C7-C8-O9-C10 -108°; C8-O9-C10-N11 2°; N12-C13-N14-C15 -5°; N14-C15-C16-C17 179°; C1 on C2 equatorial; C8 on C7 equatorial | 3.38

**C[C@@H]1SCCC[C@@H]1NN**

- 1: C6-C7-N8-N9 55°; C7-N8-N9-H22 151°; C1 on C2 equatorial; N8 on C7 axial | 0.00
- 2: C6-C7-N8-N9 57°; C7-N8-N9-H22 -34°; C1 on C2 equatorial; N8 on C7 axial | 0.50
- 3: C6-C7-N8-N9 -71°; C7-N8-N9-H22 93°; C1 on C2 equatorial; N8 on C7 axial | 3.48
- 4: C6-C7-N8-N9 146°; C7-N8-N9-H22 153°; C1 on C2 equatorial; N8 on C7 axial | 3.77

**C[C@@H]1SCCC[C@H]1NN**

- 1: C6-C7-N8-N9 -70°; C7-N8-N9-H22 87°; C1 on C2 equatorial; N8 on C7 equatorial | 0.00
- 2: C6-C7-N8-N9 -53°; C7-N8-N9-H22 92°; C1 on C2 axial; N8 on C7 axial | 0.38
- 3: C6-C7-N8-N9 -63°; C7-N8-N9-H22 91°; C1 on C2 equatorial; N8 on C7 equatorial | 0.74
- 4: C6-C7-N8-N9 -55°; C7-N8-N9-H22 -83°; C1 on C2 axial; N8 on C7 axial | 0.97
- 5: C6-C7-N8-N9 -167°; C7-N8-N9-H22 90°; C1 on C2 axial; N8 on C7 axial | 2.22